## Bond strengths (computed, gas phase, 298.15 K, ±0.5 kcal/mol)

### C[Si](C)(C)CSSCc1cccs1

bond: radicals formed; bond dissociation enthalpy (kcal/mol)
C-Si: methyl radical, [CH3] + C[Si](C)CSSCc1cccs1; 92.6
C-Si: C[Si](C)C + [CH2]SSCc1cccs1; 88.2
C-S: [CH2][Si](C)(C)C + [S]SCc1cccs1; 60.8
S-S: C[Si](C)(C)C[S] + [S]Cc1cccs1; 67.0
C-S: C[Si](C)(C)CS[S] + [CH2]c1cccs1; 46.3
C-C: [CH2]SSC[Si](C)(C)C + [c]1cccs1; 104.6
C-H: [CH2][Si](C)(C)CSSCc1cccs1 + hydrogen atom, [H]; 101.4
C-H: C[Si](C)(C)[CH]SSCc1cccs1 + hydrogen atom, [H]; 91.4
C-H: C[Si](C)(C)CSS[CH]c1cccs1 + hydrogen atom, [H]; 85.1
C-H: C[Si](C)(C)CSSCc1[c]ccs1 + hydrogen atom, [H]; 116.0
C-H: C[Si](C)(C)CSSCc1c[c]cs1 + hydrogen atom, [H]; 115.4
C-H: C[Si](C)(C)CSSCc1cc[c]s1 + hydrogen atom, [H]; 117.5

### CS(=O)CCBr

C-S: methyl radical, [CH3] + O=[S]CCBr; 54.4
C-S: C[S]=O + [CH2]CBr; 50.9
C-C: [CH2]S(C)=O + [CH2]Br; 88.8
C-Br: [CH2]CS(C)=O + bromine atom, [Br]; 68.4
C-H: [CH2]S(=O)CCBr + hydrogen atom, [H]; 101.0
C-H: CS(=O)[CH]CBr + hydrogen atom, [H]; 95.8
C-H: CS(=O)C[CH]Br + hydrogen atom, [H]; 97.0

### COC(=O)c1ccnc([N+](=O)[O-])c1

C-O: methyl radical, [CH3] + [O]C(=O)c1ccnc([N+](=O)[O-])c1; 90.5
C-O: methoxy radical, C[O] + O=[C]c1ccnc([N+](=O)[O-])c1; 102.8
C-C: CO[C]=O + O=[N+]([O-])c1c[c]ccn1; 106.2
C-H: [CH2]OC(=O)c1ccnc([N+](=O)[O-])c1 + hydrogen atom, [H]; 99.8
C-H: COC(=O)c1[c]cnc([N+](=O)[O-])c1 + hydrogen atom, [H]; 115.8
C-H: COC(=O)c1c[c]nc([N+](=O)[O-])c1 + hydrogen atom, [H]; 109.5
C-H: COC(=O)c1[c]c([N+](=O)[O-])ncc1 + hydrogen atom, [H]; 116.4
C-N: COC(=O)c1c[c]ncc1 + O=[N+][O-]; 65.9

### CCc1cc(-c2ccccc2)oc1C(N)=O

C-C: methyl radical, [CH3] + [CH2]c1cc(-c2ccccc2)oc1C(N)=O; 77.8
C-C: ethyl radical, [CH2]C + NC(=O)c1[c]cc(-c2ccccc2)o1; 112.1
C-C: CCc1c[c]oc1C(N)=O + phenyl radical, [c]1ccccc1; 127.5
C-C: CCc1[c]oc(-c2ccccc2)c1 + N[C]=O; 111.6
C-N: CCc1cc(-c2ccccc2)oc1[C]=O + amino radical, [NH2]; 99.8
C-H: [CH2]Cc1cc(-c2ccccc2)oc1C(N)=O + hydrogen atom, [H]; 101.9
C-H: C[CH]c1cc(-c2ccccc2)oc1C(N)=O + hydrogen atom, [H]; 87.2
C-H: CCc1[c]c(-c2ccccc2)oc1C(N)=O + hydrogen atom, [H]; 119.6
C-H: CCc1cc(-c2[c]cccc2)oc1C(N)=O + hydrogen atom, [H]; 112.8
C-H: CCc1cc(-c2c[c]ccc2)oc1C(N)=O + hydrogen atom, [H]; 112.8
C-H: CCc1cc(-c2cc[c]cc2)oc1C(N)=O + hydrogen atom, [H]; 113.1
N-H: CCc1cc(-c2ccccc2)oc1C([NH])=O + hydrogen atom, [H]; 113.1

### CCC(C)(C)N(C)C

C-C: methyl radical, [CH3] + [CH2]C(C)(C)N(C)C; 88.8
C-C: ethyl radical, [CH2]C + C[C](C)N(C)C; 78.9
C-C: CC[C](C)N(C)C + methyl radical, [CH3]; 80.2
C-N: CC[C](C)C + C[N]C; 74.4
C-N: CCC(C)(C)[N]C + methyl radical, [CH3]; 75.9
C-H: [CH2]CC(C)(C)N(C)C + hydrogen atom, [H]; 100.7
C-H: C[CH]C(C)(C)N(C)C + hydrogen atom, [H]; 97.9
C-H: [CH2]C(C)(CC)N(C)C + hydrogen atom, [H]; 101.2
C-H: [CH2]N(C)C(C)(C)CC + hydrogen atom, [H]; 91.0

### C=CCC(C)CC=C

C-C: vinyl radical, [CH]=C + [CH2]C(C)CC=C; 100.7
C-C: allyl radical, [CH2]C=C + C=CC[CH]C; 74.0
C-C: C=CC[CH]CC=C + methyl radical, [CH3]; 89.1
C-H: [CH]=CCC(C)CC=C + hydrogen atom, [H]; 111.1
C-H: C=[C]CC(C)CC=C + hydrogen atom, [H]; 107.5
C-H: C=C[CH]C(C)CC=C + hydrogen atom, [H]; 85.6
C-H: C=CC[C](C)CC=C + hydrogen atom, [H]; 97.4
C-H: [CH2]C(CC=C)CC=C + hydrogen atom, [H]; 101.6